# Computed tautomers (isolated molecules, 298.15 K, ±2 kJ/mol)

tautomer A                          tautomer B                          ΔH (A to B) (kJ/mol)  ΔG (A to B) (kJ/mol)
C=CC1CCCC(NC(C)=O)N1                C=CC1CCCC(N=C(C)O)N1                43                    49
C=CC1CCCC(NC(C)=O)N1                C=CC1CCCC(NC(=C)O)N1                99                    102
CC(=O)c1cccc(C(=O)C[N+](=O)[O-])c1  CC(=O)c1cccc(C(O)=C=[N+]([O-])O)c1  186                   185
CC(=O)c1cccc(C(=O)C[N+](=O)[O-])c1  C=C(O)c1cccc(C(O)=C[N+](=O)[O-])c1  46                    52
CC(=O)c1cccc(C(=O)C[N+](=O)[O-])c1  C=C(O)c1cccc(C(=O)C[N+](=O)[O-])c1  49                    51
CC(=O)c1cccc(C(=O)C[N+](=O)[O-])c1  C=C(O)c1cccc(C(O)=C=[N+]([O-])O)c1  238                   238
O=[N+]([O-])C1CCC(S)CC1             [O-][N+](O)=C1CCC(S)CC1             50                    50
C=CCC1C(=O)NC(=O)C1Br               C=CCC1C(=O)NC(O)=C1Br               87                    84
C=CCC1C(=O)NC(=O)C1Br               C=CCC1C(=O)N=C(O)C1Br               63                    64
C=CCC1C(=O)NC(=O)C1Br               C=CCC1=C(O)N=C(O)C1Br               126                   124
C=CCC1C(=O)NC(=O)C1Br               C=CCC1C(O)=NC(O)=C1Br               131                   130
O=C(O)CCB(O)O                       OB(O)CC=C(O)O                       104                   105
OCCn1cnc(O)c1                       O=C1CN(CCO)C=N1                     9                     8